## Computed conformers of N#Cc1ncnnc1CCO (isolated molecules, atoms numbered as in the SMILES, hydrogens last, machine-learned potential, ±0.1 kcal/mol)

conformer: shape, relative energy (kcal/mol)
1: N7-C8-C9-C10 -6°; C8-C9-C10-O11 66°; C9-C10-O11-H17 -72°; hydrogen bond O11-H···N7 2.20 Å, 0.00
2: N7-C8-C9-C10 -90°; C8-C9-C10-O11 -56°; C9-C10-O11-H17 -69°, 0.25
3: N7-C8-C9-C10 -101°; C8-C9-C10-O11 52°; C9-C10-O11-H17 58°, 1.52
4: N7-C8-C9-C10 -109°; C8-C9-C10-O11 57°; C9-C10-O11-H17 -179°, 2.07
5: N7-C8-C9-C10 -93°; C8-C9-C10-O11 -180°; C9-C10-O11-H17 73°, 2.17